## Conformers, calculated (isolated molecules, atoms numbered as in the SMILES, hydrogens last, ±0.1 kcal/mol)

### CC(=O)Nc1ncccc1C1CC1

conformer: shape, energy above the lowest (kcal/mol)
1: C1-C2-N4-C5 -4°; C2-N4-C5-N6 -7°; C9-C10-C11-C12 -36°, 0.00
2: C1-C2-N4-C5 163°; C2-N4-C5-N6 -122°; C9-C10-C11-C12 43°, 1.54
3: C1-C2-N4-C5 -13°; C2-N4-C5-N6 -113°; C9-C10-C11-C12 -24°, 3.44

### CS(=O)(=O)[C@H](O[C@H]1CCCSC1)[C@H]1CC[C@H](C(N)=O)N1

1: C1-S2-C5-O6 44°; S2-C5-O6-C7 93°; C5-O6-C7-C8 81°; S2-C5-C13-C14 -77°; C15-C16-C17-N18 89°; O6 on C7 equatorial; hydrogen bond N20-H···O19 2.19 Å, 0.00
2: C1-S2-C5-O6 57°; S2-C5-O6-C7 90°; C5-O6-C7-C8 98°; S2-C5-C13-C14 176°; C15-C16-C17-N18 141°; O6 on C7 equatorial; hydrogen bond N20-H···O4 2.21 Å, 1.20
3: C1-S2-C5-O6 48°; S2-C5-O6-C7 95°; C5-O6-C7-C8 79°; S2-C5-C13-C14 -63°; C15-C16-C17-N18 -96°; O6 on C7 equatorial, 3.20
4: C1-S2-C5-O6 38°; S2-C5-O6-C7 111°; C5-O6-C7-C8 -61°; S2-C5-C13-C14 168°; C15-C16-C17-N18 -122°; O6 on C7 equatorial; hydrogen bond N18-H···O3 2.22 Å; hydrogen bond N20-H···O3 2.17 Å, 3.50
5: C1-S2-C5-O6 -163°; S2-C5-O6-C7 92°; C5-O6-C7-C8 92°; S2-C5-C13-C14 -61°; C15-C16-C17-N18 -131°; O6 on C7 equatorial; hydrogen bond N20-H···O3 2.26 Å, 4.16